Conformers, computed (gas phase, atoms numbered as in the SMILES, hydrogens last, ±0.4 kJ/mol)

**COc1ccc(/C=C/Oc2ccccc2)cc1**

conformer,shape,relative energy (kJ/mol)
1,C1-O2-C3-C4 -1°; C5-C6-C7-C8 -169°; C7-C8-O9-C10 -150°; C8-O9-C10-C11 -156°,0.0
2,C1-O2-C3-C4 178°; C5-C6-C7-C8 25°; C7-C8-O9-C10 -144°; C8-O9-C10-C11 -157°,0.2
3,C1-O2-C3-C4 -1°; C5-C6-C7-C8 18°; C7-C8-O9-C10 -149°; C8-O9-C10-C11 -156°,0.5
4,C1-O2-C3-C4 178°; C5-C6-C7-C8 -24°; C7-C8-O9-C10 -154°; C8-O9-C10-C11 -156°,1.4
5,C1-O2-C3-C4 -179°; C5-C6-C7-C8 -17°; C7-C8-O9-C10 -1°; C8-O9-C10-C11 95°,3.8

**COc1ccc(/C=C\Oc2ccccc2)cc1**

conformer,shape,relative energy (kJ/mol)
1,C1-O2-C3-C4 -178°; C5-C6-C7-C8 176°; C7-C8-O9-C10 -153°; C8-O9-C10-C11 -152°,0.0
2,C1-O2-C3-C4 0°; C5-C6-C7-C8 -180°; C7-C8-O9-C10 155°; C8-O9-C10-C11 -31°,0.1
3,C1-O2-C3-C4 179°; C5-C6-C7-C8 -2°; C7-C8-O9-C10 -151°; C8-O9-C10-C11 30°,0.2
4,C1-O2-C3-C4 -1°; C5-C6-C7-C8 -8°; C7-C8-O9-C10 -171°; C8-O9-C10-C11 -93°,7.0
5,C1-O2-C3-C4 179°; C5-C6-C7-C8 -157°; C7-C8-O9-C10 67°; C8-O9-C10-C11 -173°,9.4

**COc1ccc(/C=C\P(C)C)cc1**

conformer,shape,relative energy (kJ/mol)
1,C1-O2-C3-C4 -178°; C5-C6-C7-C8 -154°; C7-C8-P9-C10 161°,0.0
2,C1-O2-C3-C4 0°; C5-C6-C7-C8 156°; C7-C8-P9-C10 -62°,0.0
3,C1-O2-C3-C4 0°; C5-C6-C7-C8 -28°; C7-C8-P9-C10 -154°,2.0